Bonds broken and formed, calculated (isolated molecules, 298.15 K, bond dissociation enthalpies in kcal/mol, ±0.5 kcal/mol)

C=CC(C=C)OC(C)=N + ClCl (chlorine) → C=CC(Cl)(C=C)OC(C)=N + Cl (hydrogen chloride)
Broken: C-H in C=CC(C=C)OC(C)=N 77.8, Cl-Cl in ClCl (chlorine) 57.8
Formed: C-Cl in C=CC(Cl)(C=C)OC(C)=N 59.4, H-Cl in Cl (hydrogen chloride) 103.0
ΔH = 135.6 - 162.4 = -26.8 kcal/mol

CC(=O)NCCC(=O)O + OO (hydrogen peroxide) → O (water) + CC(=O)NCCC(=O)OO
Broken: H-O in CC(=O)NCCC(=O)O 110.7, O-O in OO (hydrogen peroxide) 50.1
Formed: H-O in O (water) 118.6, O-O in CC(=O)NCCC(=O)OO 46.4
ΔH = 160.8 - 165.0 = -4.2 kcal/mol

CC#CC1C=CNC=C1 + Cl (hydrogen chloride) → CC#CC1(Cl)C=CNC=C1 + [H][H] (hydrogen)
Broken: C-H in CC#CC1C=CNC=C1 63.2, Cl-H in Cl (hydrogen chloride) 103.0
Formed: C-Cl in CC#CC1(Cl)C=CNC=C1 52.0, H-H in [H][H] (hydrogen) 104.1
ΔH = 166.2 - 156.1 = 10.1 kcal/mol